## Enthalpies of homolysis (calculated, gas phase, 298.15 K, ±3 kJ/mol)

### CS(=O)(=O)c1ccc2c(C=O)c[nH]c2c1

| bond | radicals formed | enthalpy of homolysis (kJ/mol) |
| --- | --- | --- |
| C-H | CS(=O)(=O)c1ccc2c(C=O)[c][nH]c2c1 + hydrogen atom ([H]) | 500.7 |
| C-H | CS(=O)(=O)c1[c]c2[nH]cc(C=O)c2cc1 + hydrogen atom ([H]) | 484.4 |
| C-H | CS(=O)(=O)c1c[c]c2c(C=O)c[nH]c2c1 + hydrogen atom ([H]) | 481.7 |
| C-H | CS(=O)(=O)c1[c]cc2c(C=O)c[nH]c2c1 + hydrogen atom ([H]) | 479.1 |
| C-C | CS(=O)(=O)c1ccc2[c]c[nH]c2c1 + formyl radical ([CH]=O) | 452.5 |
| C-H | [CH2]S(=O)(=O)c1ccc2c(C=O)c[nH]c2c1 + hydrogen atom ([H]) | 435.7 |
| N-H | CS(=O)(=O)c1ccc2c(c1)[N]C=C2C=O + hydrogen atom ([H]) | 405.7 |
| C-H | CS(=O)(=O)c1ccc2c([C]=O)c[nH]c2c1 + hydrogen atom ([H]) | 377.8 |
| C-S | C[S](=O)=O + O=Cc1c[nH]c2c[c]ccc12 | 351.6 |
| C-S | methyl radical ([CH3]) + O=Cc1c[nH]c2cc([S](=O)=O)ccc12 | 300.1 |

### CS(=O)(=O)c1ccc2c(CO)c[nH]c2c1

| bond | radicals formed | enthalpy of homolysis (kJ/mol) |
| --- | --- | --- |
| C-H | CS(=O)(=O)c1ccc2c(CO)[c][nH]c2c1 + hydrogen atom ([H]) | 499.5 |
| C-H | CS(=O)(=O)c1[c]c2[nH]cc(CO)c2cc1 + hydrogen atom ([H]) | 483.4 |
| C-H | CS(=O)(=O)c1[c]cc2c(CO)c[nH]c2c1 + hydrogen atom ([H]) | 479.4 |
| C-H | CS(=O)(=O)c1c[c]c2c(CO)c[nH]c2c1 + hydrogen atom ([H]) | 478.0 |
| C-C | CS(=O)(=O)c1ccc2[c]c[nH]c2c1 + [CH2]O | 448.7 |
| O-H | CS(=O)(=O)c1ccc2c(C[O])c[nH]c2c1 + hydrogen atom ([H]) | 442.9 |
| C-H | [CH2]S(=O)(=O)c1ccc2c(CO)c[nH]c2c1 + hydrogen atom ([H]) | 435.4 |
| N-H | CS(=O)(=O)c1ccc2c(c1)[N]C=C2CO + hydrogen atom ([H]) | 393.1 |
| C-H | CS(=O)(=O)c1ccc2c([CH]O)c[nH]c2c1 + hydrogen atom ([H]) | 356.1 |
| C-S | C[S](=O)=O + OCc1c[nH]c2c[c]ccc12 | 354.5 |
| C-O | [CH2]c1c[nH]c2cc(S(C)(=O)=O)ccc12 + hydroxyl radical ([OH]) | 342.3 |
| C-S | methyl radical ([CH3]) + O=[S](=O)c1ccc2c(CO)c[nH]c2c1 | 299.3 |

### CS(=O)(=O)c1ccc2c(Cl)c[nH]c2c1

| bond | radicals formed | enthalpy of homolysis (kJ/mol) |
| --- | --- | --- |
| C-H | CS(=O)(=O)c1ccc2c(Cl)[c][nH]c2c1 + hydrogen atom ([H]) | 506.7 |
| C-H | CS(=O)(=O)c1[c]c2[nH]cc(Cl)c2cc1 + hydrogen atom ([H]) | 484.4 |
| C-H | CS(=O)(=O)c1[c]cc2c(Cl)c[nH]c2c1 + hydrogen atom ([H]) | 480.3 |
| C-H | CS(=O)(=O)c1c[c]c2c(Cl)c[nH]c2c1 + hydrogen atom ([H]) | 479.7 |
| C-H | [CH2]S(=O)(=O)c1ccc2c(Cl)c[nH]c2c1 + hydrogen atom ([H]) | 435.6 |
| C-Cl | CS(=O)(=O)c1ccc2[c]c[nH]c2c1 + chlorine atom ([Cl]) | 425.7 |
| N-H | CS(=O)(=O)c1ccc2c(c1)[N]C=C2Cl + hydrogen atom ([H]) | 380.4 |
| C-S | C[S](=O)=O + Clc1c[nH]c2c[c]ccc12 | 353.2 |
| C-S | methyl radical ([CH3]) + O=[S](=O)c1ccc2c(Cl)c[nH]c2c1 | 300.0 |